# Vibrations (computed, isolated molecules, harmonic)

## CCO[C@@H]1N[C@@H]2CCCC[C@H]2CC[C@@H]1[C@H](S)C[C@@H]1C[C@@H](Cl)N[C@H]1C, C19H35ClN2OS

Vibrational wavenumbers, cm⁻¹: 24, 26, 34, 46, 53, 64, 81, 86, 101, 112, 121, 149, 168, 183, 191, 199, 228, 240, 249, 258, 260, 278, 297, 307, 322, 330, 343, 362, 373, 386, 403, 417, 431, 465, 475, 504, 519, 536, 553, 564, 613, 625, 651, 673, 715, 732, 790, 797, 811, 823, 834, 854, 864, 874, 905, 909, 917, 933, 941, 966, 973, 976, 987, 996, 1015, 1041, 1050, 1064, 1069, 1072, 1080, 1083, 1094, 1105, 1116, 1118, 1133, 1140, 1142, 1148, 1150, 1171, 1172, 1177, 1186, 1192, 1206, 1216, 1230, 1234, 1252, 1266, 1274, 1282, 1283, 1289, 1296, 1308, 1311, 1316, 1330, 1331, 1337, 1349, 1357, 1364, 1369, 1375, 1378, 1381, 1387, 1389, 1391, 1392, 1395, 1399, 1404, 1406, 1412, 1427, 1442, 1463, 1484, 1486, 1489, 1491, 1493, 1493, 1496, 1498, 1501, 1505, 1506, 1510, 1511, 1537, 2699, 2968, 2974, 2986, 2988, 3003, 3004, 3006, 3010, 3013, 3015, 3018, 3018, 3022, 3029, 3043, 3046, 3054, 3055, 3062, 3063, 3064, 3070, 3074, 3078, 3084, 3098, 3113, 3125, 3125, 3131, 3139, 3150, 3530, 3586
Zero-point energy: 1388 kJ/mol
Entropy at 298.15 K (vibrations below 60 cm^-1 counted as 60): 709.5 J/(mol K)
Rotational constants (GHz): 0.439, 0.087, 0.079

## COC(=O)c1ccc2cc(C#N)oc2c1, C11H7NO3

Vibrational wavenumbers, cm⁻¹: 48, 64, 97, 111, 156, 159, 179, 260, 303, 305, 312, 378, 425, 475, 479, 501, 577, 589, 646, 653, 692, 755, 776, 818, 834, 846, 864, 912, 942, 976, 991, 1009, 1112, 1144, 1150, 1186, 1212, 1226, 1248, 1294, 1336, 1340, 1386, 1454, 1480, 1496, 1508, 1522, 1594, 1632, 1667, 1780, 2287, 3068, 3152, 3183, 3203, 3220, 3238, 3270
Zero-point energy: 416 kJ/mol
Entropy at 298.15 K (vibrations below 60 cm^-1 counted as 60): 464.9 J/(mol K)
Rotational constants (GHz): 1.801, 0.287, 0.248

## CN(C)/C=C/C=C\B(O)O, C6H12BNO2

Vibrational wavenumbers, cm⁻¹: 42, 55, 80, 124, 183, 188, 223, 232, 283, 294, 346, 410, 434, 469, 506, 557, 578, 666, 668, 781, 799, 861, 884, 960, 1014, 1025, 1043, 1087, 1112, 1123, 1129, 1171, 1228, 1275, 1315, 1328, 1359, 1393, 1413, 1450, 1467, 1482, 1493, 1498, 1516, 1530, 1634, 1681, 2985, 2988, 3086, 3092, 3104, 3127, 3132, 3137, 3154, 3229, 3852, 3898
Zero-point energy: 486 kJ/mol
Entropy at 298.15 K (vibrations below 60 cm^-1 counted as 60): 443.7 J/(mol K)
Rotational constants (GHz): 3.451, 0.500, 0.442

## CN(C)/C=C\C=C/B(O)O, C6H12BNO2

Vibrational wavenumbers, cm⁻¹: 34, 50, 61, 102, 144, 170, 187, 258, 286, 324, 348, 411, 418, 459, 552, 603, 618, 669, 752, 778, 786, 818, 856, 960, 1020, 1033, 1040, 1047, 1084, 1100, 1130, 1172, 1206, 1256, 1277, 1322, 1382, 1408, 1414, 1450, 1466, 1490, 1498, 1508, 1509, 1528, 1628, 1676, 2977, 2980, 3088, 3092, 3121, 3137, 3144, 3156, 3175, 3178, 3855, 3857
Zero-point energy: 485 kJ/mol
Entropy at 298.15 K (vibrations below 60 cm^-1 counted as 60): 448.5 J/(mol K)
Rotational constants (GHz): 3.773, 0.502, 0.480